**Bond dissociation enthalpy by substituent, calculated (isolated molecules, 298.15 K, ±0.5 kcal/mol)**

substituent: molecule; product; bond dissociation enthalpy (kcal/mol)
- ethynyl: C#CCOC(=O)CSC; C#C[CH2] + CSCC([O])=O; 71.7
- vinyl: C=CCOC(=O)CSC; [CH2]C=C + CSCC([O])=O; 71.8
- cyano: CSCC(=O)OCC#N; CSCC([O])=O + [CH2]C#N; 73.8
- phenyl: CSCC(=O)OCc1ccccc1; CSCC([O])=O + [CH2]c1ccccc1; 74.6
- formyl: CSCC(=O)OCC=O; CSCC([O])=O + [CH2]C=O; 77.3
- methylthio: CSCOC(=O)CSC; [CH2]SC + CSCC([O])=O; 79.4
- acetyl: CSCC(=O)OCC(C)=O; CSCC([O])=O + [CH2]C(C)=O; 79.5
- silyl: CSCC(=O)OC[SiH3]; CSCC([O])=O + [CH2][SiH3]; 79.7
- carboxy: CSCC(=O)OCC(=O)O; CSCC([O])=O + [CH2]C(=O)O; 80.1
- mercapto: CSCC(=O)OCS; CSCC([O])=O + [CH2]S; 80.4
- methoxycarbonyl: COC(=O)COC(=O)CSC; [CH2]C(=O)OC + CSCC([O])=O; 80.7
- dimethylamino: CSCC(=O)OCN(C)C; CSCC([O])=O + [CH2]N(C)C; 82.8
- chloro: CSCC(=O)OCCl; CSCC([O])=O + [CH2]Cl; 83.4
- acetamido: CSCC(=O)OCNC(C)=O; CSCC([O])=O + [CH2]NC(C)=O; 83.8
- bromo: CSCC(=O)OCBr; CSCC([O])=O + [CH2]Br; 84.1
- carbamoyl: CSCC(=O)OCC(N)=O; CSCC([O])=O + [CH2]C(N)=O; 84.2
- cyclopropyl: CSCC(=O)OCC1CC1; CSCC([O])=O + [CH2]C1CC1; 84.3
- amino: CSCC(=O)OCN; CSCC([O])=O + [CH2]N; 84.6
- nitro: CSCC(=O)OC[N+](=O)[O-]; CSCC([O])=O + [CH2][N+](=O)[O-]; 84.7
- trifluoromethyl: CSCC(=O)OCC(F)(F)F; CSCC([O])=O + [CH2]C(F)(F)F; 84.9
- H: COC(=O)CSC; [CH3] + CSCC([O])=O; 84.9
- methylsulfonyl: CSCC(=O)OCS(C)(=O)=O; CSCC([O])=O + [CH2]S(C)(=O)=O; 86.6
- methyl: CCOC(=O)CSC; [CH2]C + CSCC([O])=O; 87.0
- ethyl: CCCOC(=O)CSC; [CH2]CC + CSCC([O])=O; 87.5
- methoxy: COCOC(=O)CSC; [CH2]OC + CSCC([O])=O; 87.6
- hydroxymethyl: CSCC(=O)OCCO; CSCC([O])=O + [CH2]CO; 87.7
- acetoxy: CSCC(=O)OCOC(C)=O; CSCC([O])=O + [CH2]OC(C)=O; 87.8
- isopropyl: CSCC(=O)OCC(C)C; CSCC([O])=O + [CH2]C(C)C; 88.0
- aminomethyl: CSCC(=O)OCCN; CSCC([O])=O + [CH2]CN; 88.3
- tert-butyl: CSCC(=O)OCC(C)(C)C; CSCC([O])=O + [CH2]C(C)(C)C; 88.7
- benzyl: CSCC(=O)OCCc1ccccc1; CSCC([O])=O + [CH2]Cc1ccccc1; 88.8
- hydroxy: CSCC(=O)OCO; CSCC([O])=O + [CH2]O; 90.2
- fluoro: CSCC(=O)OCF; CSCC([O])=O + [CH2]F; 91.0